Computed conformers (gas phase, atoms numbered as in the SMILES, hydrogens last, machine-learned potential, ±0.1 kcal/mol)

C=CC/C=C\[C@H]1C[C@H]1CCl

{"conformer": "1", "shape": "C1-C2-C3-C4 9°; C2-C3-C4-C5 -109°; C4-C5-C6-C7 46°; C7-C8-C9-Cl10 154°", "delta_e_kcal_per_mol": 0.00}
{"conformer": "2", "shape": "C1-C2-C3-C4 117°; C2-C3-C4-C5 130°; C4-C5-C6-C7 -171°; C7-C8-C9-Cl10 156°", "delta_e_kcal_per_mol": 0.22}
{"conformer": "3", "shape": "C1-C2-C3-C4 9°; C2-C3-C4-C5 -101°; C4-C5-C6-C7 -170°; C7-C8-C9-Cl10 156°", "delta_e_kcal_per_mol": 0.26}
{"conformer": "4", "shape": "C1-C2-C3-C4 -117°; C2-C3-C4-C5 -118°; C4-C5-C6-C7 -166°; C7-C8-C9-Cl10 155°", "delta_e_kcal_per_mol": 0.49}
{"conformer": "5", "shape": "C1-C2-C3-C4 -9°; C2-C3-C4-C5 120°; C4-C5-C6-C7 -152°; C7-C8-C9-Cl10 -85°", "delta_e_kcal_per_mol": 0.78}

C=CC/C=C/[C@H]1C[C@H]1OC(C)=O

{"conformer": "1", "shape": "C1-C2-C3-C4 -7°; C2-C3-C4-C5 116°; C4-C5-C6-C7 19°; C7-C8-O9-C10 150°; C8-O9-C10-C11 -177°", "delta_e_kcal_per_mol": 0.00}
{"conformer": "2", "shape": "C1-C2-C3-C4 120°; C2-C3-C4-C5 -108°; C4-C5-C6-C7 177°; C7-C8-O9-C10 154°; C8-O9-C10-C11 -172°", "delta_e_kcal_per_mol": 1.00}
{"conformer": "3", "shape": "C1-C2-C3-C4 -117°; C2-C3-C4-C5 -115°; C4-C5-C6-C7 146°; C7-C8-O9-C10 -92°; C8-O9-C10-C11 178°", "delta_e_kcal_per_mol": 1.01}
{"conformer": "4", "shape": "C1-C2-C3-C4 115°; C2-C3-C4-C5 -7°; C4-C5-C6-C7 23°; C7-C8-O9-C10 150°; C8-O9-C10-C11 -174°", "delta_e_kcal_per_mol": 1.13}
{"conformer": "5", "shape": "C1-C2-C3-C4 -114°; C2-C3-C4-C5 -113°; C4-C5-C6-C7 -143°; C7-C8-O9-C10 160°; C8-O9-C10-C11 -177°", "delta_e_kcal_per_mol": 1.77}